Effects of one substituent (computed, isolated molecules, 298.15 K, ±0.5 kcal/mol):

Bond dissociation enthalpy

| substituent | molecule | product | bond dissociation enthalpy (kcal/mol) |
| --- | --- | --- | --- |
| 4-nitrophenyl | C#CCC(CN)c1ccc([N+](=O)[O-])cc1 | C#CC[CH]c1ccc([N+](=O)[O-])cc1 + [CH2]N | 71.1 |
| 4-(trifluoromethyl)phenyl | C#CCC(CN)c1ccc(C(F)(F)F)cc1 | C#CC[CH]c1ccc(C(F)(F)F)cc1 + [CH2]N | 71.4 |
| 4-fluorophenyl | C#CCC(CN)c1ccc(F)cc1 | C#CC[CH]c1ccc(F)cc1 + [CH2]N | 71.6 |
| amino | C#CCC(N)CN | C#CC[CH]N + [CH2]N | 77.3 |
| H | C#CCCCN | C#CC[CH2] + [CH2]N | 83.4 |
| fluoro | C#CCC(F)CN | C#CC[CH]F + [CH2]N | 86.4 |

| substituent | molecule | product | bond dissociation enthalpy (kcal/mol) |
| --- | --- | --- | --- |
| methylthio | CSC(O)C(=O)OCN | CSC(O)C([O])=O + [CH2]N | 85.4 |
| aminomethyl | NCOC(=O)C(O)CN | [CH2]N + NCC(O)C([O])=O | 88.9 |
| acetoxy | CC(=O)OC(O)C(=O)OCN | CC(=O)OC(O)C([O])=O + [CH2]N | 89.5 |
| formyl | NCOC(=O)C(O)C=O | [CH2]N + [O]C(=O)C(O)C=O | 89.7 |
| benzyl | NCOC(=O)C(O)Cc1ccccc1 | [CH2]N + [O]C(=O)C(O)Cc1ccccc1 | 89.8 |
| isopropyl | CC(C)C(O)C(=O)OCN | CC(C)C(O)C([O])=O + [CH2]N | 89.9 |
| H | NCOC(=O)CO | [CH2]N + [O]C(=O)CO | 90.6 |
| vinyl | C=CC(O)C(=O)OCN | C=CC(O)C([O])=O + [CH2]N | 92.0 |
| trifluoromethyl | NCOC(=O)C(O)C(F)(F)F | [CH2]N + [O]C(=O)C(O)C(F)(F)F | 92.4 |
| methylsulfonyl | CS(=O)(=O)C(O)C(=O)OCN | CS(=O)(=O)C(O)C([O])=O + [CH2]N | 93.3 |
| nitro | NCOC(=O)C(O)[N+](=O)[O-] | [CH2]N + [O]C(=O)C(O)[N+](=O)[O-] | 93.3 |
| cyano | N#CC(O)C(=O)OCN | N#CC(O)C([O])=O + [CH2]N | 93.8 |

Proton affinity

| substituent | molecule | product | proton affinity (kcal/mol) |
| --- | --- | --- | --- |
| nitro | CC(C)c1cc([N+](=O)[O-])[nH]n1 | CC(C)c1cc([N+](=O)[O-])[nH][nH+]1 | 205.1 |
| carbamoyl | CC(C)c1cc(C(N)=O)[nH]n1 | CC(C)c1cc(C(N)=O)[nH][nH+]1 | 218.1 |
| cyanomethyl | CC(C)c1cc(CC#N)[nH]n1 | CC(C)c1cc(CC#N)[nH][nH+]1 | 218.5 |
| ethynyl | C#Cc1cc(C(C)C)n[nH]1 | C#Cc1cc(C(C)C)[nH+][nH]1 | 218.6 |
| H | CC(C)c1cc[nH]n1 | CC(C)c1cc[nH][nH+]1 | 220.2 |
| fluoromethyl | CC(C)c1cc(CF)[nH]n1 | CC(C)c1cc(CF)[nH][nH+]1 | 221.3 |
| allyl | C=CCc1cc(C(C)C)n[nH]1 | C=CCc1cc(C(C)C)[nH+][nH]1 | 226.3 |
| 4-methylphenyl | Cc1ccc(-c2cc(C(C)C)n[nH]2)cc1 | Cc1ccc(-c2cc(C(C)C)[nH+][nH]2)cc1 | 227.2 |
| benzyl | CC(C)c1cc(Cc2ccccc2)[nH]n1 | CC(C)c1cc(Cc2ccccc2)[nH][nH+]1 | 228.6 |
| amino | CC(C)c1cc(N)[nH]n1 | CC(C)c1cc(N)[nH][nH+]1 | 228.8 |
| aminomethyl | CC(C)c1cc(CN)[nH]n1 | CC(C)c1cc(CN)[nH][nH+]1 | 229.1 |
| dimethylamino | CC(C)c1cc(N(C)C)[nH]n1 | CC(C)c1cc(N(C)C)[nH][nH+]1 | 233.4 |